## Bond dissociation enthalpy by substituent, computed (isolated molecules, 298.15 K, from a machine-learned potential, ±0.5 kcal/mol)

substituent	molecule	product	bond dissociation enthalpy (kcal/mol)
methoxycarbonyl	COC(=O)C(C)(O)O	COC(=O)[C](C)O + [OH]	84.3
2-hydroxyethyl	CC(O)(O)CCO	C[C](O)CCO + [OH]	99.8
cyclopropyl	CC(O)(O)C1CC1	C[C](O)C1CC1 + [OH]	99.8
cyano	CC(O)(O)C#N	C[C](O)C#N + [OH]	87.2
methyl	CC(C)(O)O	C[C](C)O + [OH]	100.6
dimethylamino	CN(C)C(C)(O)O	C[C](O)N(C)C + [OH]	100.0
hydroxy	CC(O)(O)O	C[C](O)O + [OH]	103.4
fluoromethyl	CC(O)(O)CF	C[C](O)CF + [OH]	99.0
isopropenyl	C=C(C)C(C)(O)O	C=C(C)[C](C)O + [OH]	86.2
2-furyl	CC(O)(O)c1ccco1	C[C](O)c1ccco1 + [OH]	83.9
carbamoyl	CC(O)(O)C(N)=O	C[C](O)C(N)=O + [OH]	88.6
formyl	CC(O)(O)C=O	C[C](O)C=O + [OH]	79.4
4-nitrophenyl	CC(O)(O)c1ccc([N+](=O)[O-])cc1	C[C](O)c1ccc([N+](=O)[O-])cc1 + [OH]	86.5
H	CC(O)O	C[CH]O + [OH]	100.1
cyanomethyl	CC(O)(O)CC#N	C[C](O)CC#N + [OH]	100.5
4-cyanophenyl	CC(O)(O)c1ccc(C#N)cc1	C[C](O)c1ccc(C#N)cc1 + [OH]	86.9
chloro	CC(O)(O)Cl	C[C](O)Cl + [OH]	99.2
methylthio	CSC(C)(O)O	CS[C](C)O + [OH]	94.9
acetyl	CC(=O)C(C)(O)O	C[C](O)C(C)=O + [OH]	82.2
vinyl	C=CC(C)(O)O	C=C[C](C)O + [OH]	83.6

substituent	molecule	product	bond dissociation enthalpy (kcal/mol)
carboxy	CC(CCO)C(=O)O	C[C](CCO)C(=O)O + [H]	89.8
aminomethyl	CC(CN)CCO	C[C](CN)CCO + [H]	95.8
sulfooxy	CC(CCO)OS(=O)(=O)O	C[C](CCO)OS(=O)(=O)O + [H]	97.4
acetoxy	CC(=O)OC(C)CCO	C[C](CCO)OC(C)=O + [H]	99.9
tert-butyl	CC(CCO)C(C)(C)C	C[C](CCO)C(C)(C)C + [H]	96.4
chloro	CC(Cl)CCO	C[C](Cl)CCO + [H]	96.5
amino	CC(N)CCO	C[C](N)CCO + [H]	91.9
trifluoromethyl	CC(CCO)C(F)(F)F	C[C](CCO)C(F)(F)F + [H]	98.9
methylsulfonyl	CC(CCO)S(C)(=O)=O	C[C](CCO)S(C)(=O)=O + [H]	96.0
dimethoxyphosphoryloxy	COP(=O)(OC)OC(C)CCO	COP(=O)(OC)O[C](C)CCO + [H]	98.7
carbamoyl	CC(CCO)C(N)=O	C[C](CCO)C(N)=O + [H]	91.1
acetamido	CC(=O)NC(C)CCO	C[C](CCO)NC(C)=O + [H]	97.8
hydroxymethyl	CC(CO)CCO	C[C](CO)CCO + [H]	95.7
methoxy	COC(C)CCO	CO[C](C)CCO + [H]	95.5
phenyl	CC(CCO)c1ccccc1	C[C](CCO)c1ccccc1 + [H]	87.9
cyano	CC(C#N)CCO	C[C](C#N)CCO + [H]	90.7
hydroxy	CC(O)CCO	C[C](O)CCO + [H]	92.8
mercapto	CC(S)CCO	C[C](S)CCO + [H]	92.4
methoxycarbonyl	COC(=O)C(C)CCO	COC(=O)[C](C)CCO + [H]	90.2
ethyl	CCC(C)CCO	CC[C](C)CCO + [H]	96.1

substituent	molecule	product	bond dissociation enthalpy (kcal/mol)
amino	C#CC(N)NC(=O)c1ccccc1	C#C[C](N)NC(=O)c1ccccc1 + [H]	79.8
cyclopropyl	C#CC(NC(=O)c1ccccc1)C1CC1	C#C[C](NC(=O)c1ccccc1)C1CC1 + [H]	83.3
methylthio	C#CC(NC(=O)c1ccccc1)SC	C#C[C](NC(=O)c1ccccc1)SC + [H]	83.5
chloro	C#CC(Cl)NC(=O)c1ccccc1	C#C[C](Cl)NC(=O)c1ccccc1 + [H]	88.3
H	C#CCNC(=O)c1ccccc1	C#C[CH]NC(=O)c1ccccc1 + [H]	82.0
fluoro	C#CC(F)NC(=O)c1ccccc1	C#C[C](F)NC(=O)c1ccccc1 + [H]	91.6
trifluoromethyl	C#CC(NC(=O)c1ccccc1)C(F)(F)F	C#C[C](NC(=O)c1ccccc1)C(F)(F)F + [H]	89.7
ethynyl	C#CC(C#C)NC(=O)c1ccccc1	C#C[C](C#C)NC(=O)c1ccccc1 + [H]	76.9
bromo	C#CC(Br)NC(=O)c1ccccc1	C#C[C](Br)NC(=O)c1ccccc1 + [H]	88.5
ethyl	C#CC(CC)NC(=O)c1ccccc1	C#C[C](CC)NC(=O)c1ccccc1 + [H]	84.2
hydroxymethyl	C#CC(CO)NC(=O)c1ccccc1	C#C[C](CO)NC(=O)c1ccccc1 + [H]	82.8
isopropyl	C#CC(NC(=O)c1ccccc1)C(C)C	C#C[C](NC(=O)c1ccccc1)C(C)C + [H]	85.0
acetamido	C#CC(NC(C)=O)NC(=O)c1ccccc1	C#C[C](NC(C)=O)NC(=O)c1ccccc1 + [H]	81.5
carboxy	C#CC(NC(=O)c1ccccc1)C(=O)O	C#C[C](NC(=O)c1ccccc1)C(=O)O + [H]	82.3
cyano	C#CC(C#N)NC(=O)c1ccccc1	C#C[C](C#N)NC(=O)c1ccccc1 + [H]	78.9
nitro	C#CC(NC(=O)c1ccccc1)[N+](=O)[O-]	C#C[C](NC(=O)c1ccccc1)[N+](=O)[O-] + [H]	82.4
phenyl	C#CC(NC(=O)c1ccccc1)c1ccccc1	C#C[C](NC(=O)c1ccccc1)c1ccccc1 + [H]	78.8
methylsulfonyl	C#CC(NC(=O)c1ccccc1)S(C)(=O)=O	C#C[C](NC(=O)c1ccccc1)S(C)(=O)=O + [H]	88.1
carbamoyl	C#CC(NC(=O)c1ccccc1)C(N)=O	C#C[C](NC(=O)c1ccccc1)C(N)=O + [H]	80.1
aminomethyl	C#CC(CN)NC(=O)c1ccccc1	C#C[C](CN)NC(=O)c1ccccc1 + [H]	84.5